Conformers (calculated, isolated molecules, atoms numbered as in the SMILES, hydrogens last, ±0.4 kJ/mol)

N#CC[C@@H](C=O)Cc1ccc(C#N)cc1:

conformer  shape                                                                 energy above the lowest (kJ/mol)
1          C2-C3-C4-C5 179°; C3-C4-C5-O6 1°; C3-C4-C7-C8 -54°; C4-C7-C8-C9 98°   0.00
2          C2-C3-C4-C5 -74°; C3-C4-C5-O6 -6°; C3-C4-C7-C8 59°; C4-C7-C8-C9 75°   2.22
3          C2-C3-C4-C5 174°; C3-C4-C5-O6 5°; C3-C4-C7-C8 172°; C4-C7-C8-C9 103°  4.59
4          C2-C3-C4-C5 160°; C3-C4-C5-O6 2°; C3-C4-C7-C8 62°; C4-C7-C8-C9 72°    8.73
5          C2-C3-C4-C5 62°; C3-C4-C5-O6 141°; C3-C4-C7-C8 -48°; C4-C7-C8-C9 97°  9.20

N#CC[C@@H](C=O)Cc1ccccc1:

conformer  shape                                                                   energy above the lowest (kJ/mol)
1          C2-C3-C4-C5 177°; C3-C4-C5-O6 -2°; C3-C4-C7-C8 -55°; C4-C7-C8-C9 97°    0.00
2          C2-C3-C4-C5 -72°; C3-C4-C5-O6 -6°; C3-C4-C7-C8 59°; C4-C7-C8-C9 75°     2.35
3          C2-C3-C4-C5 173°; C3-C4-C5-O6 5°; C3-C4-C7-C8 173°; C4-C7-C8-C9 102°    3.92
4          C2-C3-C4-C5 -68°; C3-C4-C5-O6 137°; C3-C4-C7-C8 57°; C4-C7-C8-C9 76°    6.19
5          C2-C3-C4-C5 170°; C3-C4-C5-O6 146°; C3-C4-C7-C8 -48°; C4-C7-C8-C9 -82°  6.53

N#CC[C@@H](C=O)c1ccco1:

conformer  shape                                                 energy above the lowest (kJ/mol)
1          C2-C3-C4-C5 173°; C3-C4-C5-O6 -5°; C3-C4-C7-C8 116°   0.00
2          C2-C3-C4-C5 175°; C3-C4-C5-O6 -1°; C3-C4-C7-C8 -49°   4.20
3          C2-C3-C4-C5 70°; C3-C4-C5-O6 7°; C3-C4-C7-C8 124°     4.38
4          C2-C3-C4-C5 177°; C3-C4-C5-O6 -84°; C3-C4-C7-C8 128°  9.05
5          C2-C3-C4-C5 61°; C3-C4-C5-O6 -129°; C3-C4-C7-C8 133°  11.38

N#CC[C@@H](N)C=O:

conformer  shape                                                  energy above the lowest (kJ/mol)
1          C2-C3-C4-N5 58°; C3-C4-N5-H11 -68°; C3-C4-C6-O7 6°     0.00
2          C2-C3-C4-N5 -51°; C3-C4-N5-H11 -69°; C3-C4-C6-O7 18°   2.52
3          C2-C3-C4-N5 64°; C3-C4-N5-H11 152°; C3-C4-C6-O7 -136°  3.49
4          C2-C3-C4-N5 60°; C3-C4-N5-H11 -174°; C3-C4-C6-O7 98°   6.28
5          C2-C3-C4-N5 -60°; C3-C4-N5-H11 63°; C3-C4-C6-O7 107°   6.41

N#CCC[C@@H](C=O)C(=O)O:

conformer  shape                                                                                         energy above the lowest (kJ/mol)
1          C2-C3-C4-C5 -57°; C3-C4-C5-C6 170°; C4-C5-C6-O7 -2°; C4-C5-C8-O9 -7°; C5-C8-O10-H17 179°      0.00
2          C2-C3-C4-C5 57°; C3-C4-C5-C6 68°; C4-C5-C6-O7 3°; C4-C5-C8-O9 -3°; C5-C8-O10-H17 180°         0.73
3          C2-C3-C4-C5 58°; C3-C4-C5-C6 68°; C4-C5-C6-O7 -2°; C4-C5-C8-O9 -115°; C5-C8-O10-H17 -179°     4.74
4          C2-C3-C4-C5 179°; C3-C4-C5-C6 -65°; C4-C5-C6-O7 -8°; C4-C5-C8-O9 3°; C5-C8-O10-H17 -179°      6.46
5          C2-C3-C4-C5 -71°; C3-C4-C5-C6 -66°; C4-C5-C6-O7 -10°; C4-C5-C8-O9 -119°; C5-C8-O10-H17 -173°  7.19

N#CCC[C@@H](C=O)C1CCC1:

conformer  shape                                                                  energy above the lowest (kJ/mol)
1          C2-C3-C4-C5 61°; C3-C4-C5-C6 71°; C4-C5-C6-O7 6°; C4-C5-C8-C9 -46°     0.00
2          C2-C3-C4-C5 -77°; C3-C4-C5-C6 -67°; C4-C5-C6-O7 -1°; C4-C5-C8-C9 168°  0.37
3          C2-C3-C4-C5 58°; C3-C4-C5-C6 64°; C4-C5-C6-O7 15°; C4-C5-C8-C9 -64°    1.05
4          C2-C3-C4-C5 -55°; C3-C4-C5-C6 172°; C4-C5-C6-O7 5°; C4-C5-C8-C9 179°   1.56
5          C2-C3-C4-C5 -180°; C3-C4-C5-C6 -70°; C4-C5-C6-O7 1°; C4-C5-C8-C9 165°  3.10